## Computed bond strengths (isolated molecules, 298.15 K, machine-learned potential, ±2 kJ/mol)

### O=S(=O)(NCC1CC1)c1cccc(S)c1

{"bond": "C-H", "radicals_formed": "O=S(=O)(NCC1CC1)c1[c]ccc(S)c1 + hydrogen atom ([H])", "bond_dissociation_enthalpy_kj_per_mol": 480.5}
{"bond": "C-H", "radicals_formed": "O=S(=O)(NCC1CC1)c1[c]c(S)ccc1 + hydrogen atom ([H])", "bond_dissociation_enthalpy_kj_per_mol": 478.3}
{"bond": "C-H", "radicals_formed": "O=S(=O)(NCC1CC1)c1cc[c]c(S)c1 + hydrogen atom ([H])", "bond_dissociation_enthalpy_kj_per_mol": 474.2}
{"bond": "C-H", "radicals_formed": "O=S(=O)(NCC1CC1)c1c[c]cc(S)c1 + hydrogen atom ([H])", "bond_dissociation_enthalpy_kj_per_mol": 473.4}
{"bond": "C-H", "radicals_formed": "O=S(=O)(NCC1[CH]C1)c1cccc(S)c1 + hydrogen atom ([H])", "bond_dissociation_enthalpy_kj_per_mol": 457.4}
{"bond": "C-H", "radicals_formed": "O=S(=O)(NC[C]1CC1)c1cccc(S)c1 + hydrogen atom ([H])", "bond_dissociation_enthalpy_kj_per_mol": 451.8}
{"bond": "N-H", "radicals_formed": "O=S(=O)([N]CC1CC1)c1cccc(S)c1 + hydrogen atom ([H])", "bond_dissociation_enthalpy_kj_per_mol": 434.1}
{"bond": "C-C", "radicals_formed": "[CH2]NS(=O)(=O)c1cccc(S)c1 + [CH]1CC1", "bond_dissociation_enthalpy_kj_per_mol": 398.2}
{"bond": "C-H", "radicals_formed": "O=S(=O)(N[CH]C1CC1)c1cccc(S)c1 + hydrogen atom ([H])", "bond_dissociation_enthalpy_kj_per_mol": 394.6}
{"bond": "C-N", "radicals_formed": "[NH]S(=O)(=O)c1cccc(S)c1 + [CH2]C1CC1", "bond_dissociation_enthalpy_kj_per_mol": 378.2}
{"bond": "C-S", "radicals_formed": "O=S(=O)(NCC1CC1)c1c[c]ccc1 + sulfanyl radical ([SH])", "bond_dissociation_enthalpy_kj_per_mol": 367.8}
{"bond": "C-S", "radicals_formed": "O=[S](=O)NCC1CC1 + Sc1c[c]ccc1", "bond_dissociation_enthalpy_kj_per_mol": 355.1}
{"bond": "S-H", "radicals_formed": "O=S(=O)(NCC1CC1)c1cccc([S])c1 + hydrogen atom ([H])", "bond_dissociation_enthalpy_kj_per_mol": 341.3}
{"bond": "N-S", "radicals_formed": "O=[S](=O)c1cccc(S)c1 + [NH]CC1CC1", "bond_dissociation_enthalpy_kj_per_mol": 314.7}

### CC(CO)CS

{"bond": "O-H", "radicals_formed": "CC(C[O])CS + hydrogen atom ([H])", "bond_dissociation_enthalpy_kj_per_mol": 438.4}
{"bond": "C-H", "radicals_formed": "[CH2]C(CO)CS + hydrogen atom ([H])", "bond_dissociation_enthalpy_kj_per_mol": 425.3}
{"bond": "C-H", "radicals_formed": "C[C](CO)CS + hydrogen atom ([H])", "bond_dissociation_enthalpy_kj_per_mol": 397.8}
{"bond": "C-O", "radicals_formed": "[CH2]C(C)CS + hydroxyl radical ([OH])", "bond_dissociation_enthalpy_kj_per_mol": 397.3}
{"bond": "C-H", "radicals_formed": "CC([CH]S)CO + hydrogen atom ([H])", "bond_dissociation_enthalpy_kj_per_mol": 394.0}
{"bond": "C-H", "radicals_formed": "CC([CH]O)CS + hydrogen atom ([H])", "bond_dissociation_enthalpy_kj_per_mol": 392.7}
{"bond": "C-C", "radicals_formed": "methyl radical ([CH3]) + OC[CH]CS", "bond_dissociation_enthalpy_kj_per_mol": 365.9}
{"bond": "S-H", "radicals_formed": "CC(CO)C[S] + hydrogen atom ([H])", "bond_dissociation_enthalpy_kj_per_mol": 362.1}
{"bond": "C-C", "radicals_formed": "C[CH]CS + [CH2]O", "bond_dissociation_enthalpy_kj_per_mol": 353.6}
{"bond": "C-C", "radicals_formed": "C[CH]CO + [CH2]S", "bond_dissociation_enthalpy_kj_per_mol": 346.7}
{"bond": "C-S", "radicals_formed": "[CH2]C(C)CO + sulfanyl radical ([SH])", "bond_dissociation_enthalpy_kj_per_mol": 314.6}